Tautomers (calculated, gas phase, 298.15 K, ±0.018 eV):

tautomer A,tautomer B,ΔH (A to B) (eV),ΔG (A to B) (eV),B at equilibrium (%)
NC1CCCCC1=O,NC1=C(O)CCCC1,0.255,0.271,<1
NC1CCCCC1=O,NC1CCCC=C1O,0.370,0.401,<1
NC1CCCCC1=O,N=C1CCCCC1O,0.164,0.202,<1
NC1CCCCC1=O,NC1=CCCCC1O,0.410,0.425,<1
NCC1CCC(=O)CC1,NCC1CC=C(O)CC1,0.409,0.416,<1
NCC1CCCCC1=O,NCC1=C(O)CCCC1,0.290,0.295,<1
NCC1CCCCC1=O,NCC1CCCC=C1O,0.355,0.373,<1
O=C1CCC(Br)CC1,OC1=CCC(Br)CC1,0.408,0.402,<1
O=C1CCC(CO)CC1,OCC1CC=C(O)CC1,0.409,0.414,<1
O=C1CCC(Cl)CC1,OC1=CCC(Cl)CC1,0.406,0.402,<1
O=C1CCC(O)CC1,OC1=CCC(O)CC1,0.407,0.415,<1
O=C1CCC(O)CC1F,OC1=C(F)CC(O)CC1,0.293,0.288,<1
O=C1CCC(O)CC1F,OC1=CCC(O)CC1F,0.322,0.322,<1
O=C1CCC(S)CC1S,OC1=CCC(S)CC1S,0.339,0.354,<1
O=C1CCC(S)CC1S,OC1CCC(S)CC1=S,0.332,0.357,<1
O=C1CCC(S)CC1S,OC1CCC(S)C=C1S,0.478,0.485,<1
O=C1CCC(S)CC1S,OC1=C(S)CC(S)CC1,0.165,0.169,<1
O=C1CCCCC1,OC1=CCCCC1,0.417,0.421,<1
O=C1CCCCC1F,OC1=CCCCC1F,0.328,0.331,<1
O=C1CCCCC1F,OC1=C(F)CCCC1,0.305,0.305,<1
O=CC1CCC(=O)CC1,OC=C1CC=C(O)CC1,0.725,0.721,<1
O=CC1CCC(=O)CC1,O=CC1CC=C(O)CC1,0.383,0.385,<1
O=CC1CCC(=O)CC1,O=C1CCC(=CO)CC1,0.330,0.324,<1